Deprotonation enthalpies (calculated, gas phase, 298.15 K, from a machine-learned potential, ±1.9 kJ/mol)

Nc1cc[nH]c(=O)c1:

ion formed: atom | deprotonation enthalpy (kJ/mol)
- Nc1cc[n-]c(=O)c1: N | 1467.6
- [NH-]c1cc[nH]c(=O)c1: N | 1485.9

O=c1cc(S)cc[nH]1:

- O=c1cc([S-])cc[nH]1: S | 1381.8
- O=c1cc(S)cc[n-]1: N | 1436.7

O=c1cccc[nH]1:

- O=c1cccc[n-]1: N | 1455.1

C#Cc1cc(=O)cco1:

- [C-]#Cc1cc(=O)cco1: C | 1485.6